# Computed vibrations of CC(=O)C[C@H]1C(=O)OC[C@@H]1[C@H]1CO1, C9H12O4 (gas phase, harmonic)

Frequencies (harmonic, cm-1): 42, 61, 70, 87, 123, 142, 165, 193, 236, 261, 318, 355, 417, 442, 472, 559, 580, 628, 661, 714, 804, 835, 853, 878, 912, 932, 975, 990, 1033, 1067, 1072, 1106, 1114, 1148, 1160, 1168, 1184, 1190, 1199, 1215, 1255, 1280, 1288, 1291, 1330, 1363, 1390, 1400, 1416, 1464, 1473, 1474, 1486, 1528, 1535, 1777, 1851, 3020, 3035, 3038, 3043, 3050, 3087, 3112, 3116, 3136, 3138, 3167, 3209
Zero-point energy: 5.525 eV
Entropy at 298.15 K (vibrations below 60 cm^-1 counted as 60): 471.3 J/(mol K)
Rotational constants (GHz): 0.996, 0.715, 0.463